Conformers of C/C(=C/F)C1CCC1 (computed, isolated molecules, atoms numbered as in the SMILES, hydrogens last, machine-learned potential, ±0.004 eV)

| conformer | shape | ΔE (eV) |
| --- | --- | --- |
| 1 | C1-C2-C5-C6 -49° | 0.000 |
| 2 | C1-C2-C5-C6 125° | 0.037 |